Bond dissociation enthalpy by substituent, computed (isolated molecules, 298.15 K, machine-learned potential, ±2 kJ/mol)

| substituent | molecule | product | bond dissociation enthalpy (kJ/mol) |
| --- | --- | --- | --- |
| 2-thienyl | OCC(Cc1cccs1)C1CCC1 | OCC([CH]c1cccs1)C1CCC1 + [H] | 357.2 |
| carboxy | O=C(O)CC(CO)C1CCC1 | O=C(O)[CH]C(CO)C1CCC1 + [H] | 394.4 |
| isopropenyl | C=C(C)CC(CO)C1CCC1 | C=C(C)[CH]C(CO)C1CCC1 + [H] | 374.7 |
| dimethylphosphino | CP(C)CC(CO)C1CCC1 | CP(C)[CH]C(CO)C1CCC1 + [H] | 397.0 |
| 4-methylphenyl | Cc1ccc(CC(CO)C2CCC2)cc1 | Cc1ccc([CH]C(CO)C2CCC2)cc1 + [H] | 368.4 |
| cyclobutyl | OCC(CC1CCC1)C1CCC1 | OCC([CH]C1CCC1)C1CCC1 + [H] | 409.8 |
| H | CC(CO)C1CCC1 | [CH2]C(CO)C1CCC1 + [H] | 424.0 |
| chloro | OCC(CCl)C1CCC1 | OCC([CH]Cl)C1CCC1 + [H] | 412.7 |

| substituent | molecule | product | bond dissociation enthalpy (kJ/mol) |
| --- | --- | --- | --- |
| trifluoromethyl | CC(=O)NN1CCN(C(F)(F)F)CC1 | CC(=O)NN1[CH]CN(C(F)(F)F)CC1 + [H] | 398.5 |
| hydroxymethyl | CC(=O)NN1CCN(CO)CC1 | CC(=O)NN1[CH]CN(CO)CC1 + [H] | 397.6 |
| vinyl | C=CN1CCN(NC(C)=O)CC1 | C=CN1C[CH]N(NC(C)=O)CC1 + [H] | 397.1 |
| carboxy | CC(=O)NN1CCN(C(=O)O)CC1 | CC(=O)NN1[CH]CN(C(=O)O)CC1 + [H] | 398.2 |
| methylthio | CSN1CCN(NC(C)=O)CC1 | CSN1C[CH]N(NC(C)=O)CC1 + [H] | 397.4 |
| H | CC(=O)NN1CCNCC1 | CC(=O)NN1[CH]CNCC1 + [H] | 395.8 |
| isopropyl | CC(=O)NN1CCN(C(C)C)CC1 | CC(=O)NN1[CH]CN(C(C)C)CC1 + [H] | 398.6 |
| aminomethyl | CC(=O)NN1CCN(CN)CC1 | CC(=O)NN1[CH]CN(CN)CC1 + [H] | 397.2 |

| substituent | molecule | product | bond dissociation enthalpy (kJ/mol) |
| --- | --- | --- | --- |
| formyl | O=Cc1ccc(C2CC2)o1 | O=Cc1[c]cc(C2CC2)o1 + [H] | 505.3 |
| methylthio | CSc1ccc(C2CC2)o1 | CSc1[c]cc(C2CC2)o1 + [H] | 501.6 |
| nitrosooxy | O=NOc1ccc(C2CC2)o1 | O=NOc1[c]cc(C2CC2)o1 + [H] | 505.3 |
| dimethylamino | CN(C)c1ccc(C2CC2)o1 | CN(C)c1[c]cc(C2CC2)o1 + [H] | 502.4 |
| tert-butyl | CC(C)(C)c1ccc(C2CC2)o1 | CC(C)(C)c1[c]cc(C2CC2)o1 + [H] | 499.4 |
| hydroxymethyl | OCc1ccc(C2CC2)o1 | OCc1[c]cc(C2CC2)o1 + [H] | 499.4 |
| cyclopropyl | c1cc(C2CC2)oc1C1CC1 | [c]1cc(C2CC2)oc1C1CC1 + [H] | 498.0 |
| H | c1coc(C2CC2)c1 (2-cyclopropylfuran) | [c]1coc(C2CC2)c1 + [H] | 500.6 |